Electron affinities of radicals, calculated (isolated molecules, 298.15 K, machine-learned potential, ±2 kJ/mol):

| radical | anion | electron affinity (kJ/mol) |
| --- | --- | --- |
| [O]C(=O)CC(=O)Nc1cccc(Cl)c1 | O=C([O-])CC(=O)Nc1cccc(Cl)c1 | 434 |
| O=C(O)[CH]C(=O)Nc1cccc(Cl)c1 | O=C(O)[CH-]C(=O)Nc1cccc(Cl)c1 | 316 |
| O=C(O)CC(=O)[N]c1cccc(Cl)c1 | O=C(O)CC(=O)[N-]c1cccc(Cl)c1 | 365 |
| CON1CC(C(C)C)[CH]C1=O | CON1CC(C(C)C)[CH-]C1=O | 183 |